Calculated positions (Å) and forces (meV/Å, ±9), distorted molecules. Atoms in the order of the SMILES, hydrogens last

## C#CCCOCOCC#N

Energy above the relaxed shape: 312 meV

19
positions, forces
C 0.231 2.337 -1.716 -1159 33 1873
C -0.430 2.217 -0.688 1108 54 -1905
C -1.216 1.953 0.520 -467 1236 -1320
C -0.769 0.742 1.210 2217 -334 2091
O -1.051 -0.403 0.448 930 -328 -87
C -0.294 -1.507 0.885 -422 -1104 -1078
O 1.115 -1.411 0.677 -799 381 824
C 1.468 -1.240 -0.667 -382 -756 135
C 1.166 -2.463 -1.441 -282 -2157 -1644
N 0.956 -3.439 -2.071 406 2191 1463
H 0.789 2.587 -2.583 56 -91 -88
H -1.169 2.847 1.153 -29 -352 110
H -2.255 1.803 0.221 -64 171 36
H 0.344 0.830 1.504 -1434 -288 -833
H -1.265 0.684 2.172 -415 -203 296
H -0.454 -1.684 1.950 323 71 -21
H -0.676 -2.378 0.285 222 786 595
H 0.942 -0.415 -1.099 -315 610 -403
H 2.523 -1.059 -0.693 505 84 -45

## N#C/C=C/C(F)(F)F

Energy above the relaxed shape: 660 meV

10
positions, forces
N -2.197 -2.404 -1.024 -3915 -4166 -772
C -1.426 -1.624 -0.826 3641 4102 240
C -0.501 -0.548 -0.755 1531 1726 165
C -0.029 -0.151 0.462 1212 2164 -5263
C 0.933 1.006 0.593 1896 -1117 56
F 1.361 1.516 -0.574 -457 -278 673
F 0.413 1.981 1.320 320 -100 35
F 2.109 0.524 1.243 -2116 1016 -855
H -0.162 0.012 -1.727 -772 -1395 2017
H -0.309 -0.509 1.337 -1339 -1952 3703

## COC[C@@H](F)C[C@H]1CO1

Energy above the relaxed shape: 211 meV

20
positions, forces
C -1.190 -2.999 0.663 -843 -236 -24
O -0.481 -1.783 0.644 97 -323 -263
C 0.032 -1.524 -0.647 -1355 914 158
C 0.765 -0.217 -0.570 1260 -603 -1003
F 1.372 -0.049 -1.857 -324 -31 783
C -0.070 0.965 -0.284 -2101 33 14
C 0.687 2.215 -0.173 1379 1963 -538
C 0.366 3.267 0.831 -1180 82 -336
O 1.427 2.384 1.047 569 -559 162
H -2.100 -2.952 0.019 612 -6 237
H -0.586 -3.864 0.367 101 240 -152
H -1.526 -3.182 1.681 54 157 51
H -0.788 -1.400 -1.379 133 -231 183
H 0.673 -2.308 -0.982 638 -628 -230
H 1.572 -0.320 0.147 216 181 84
H -0.605 0.792 0.670 211 -21 -426
H -0.850 1.076 -1.085 596 -158 585
H 1.265 2.548 -1.085 -685 -454 1079
H 0.657 4.314 0.652 -247 -562 51
H -0.545 3.101 1.455 870 241 -420

## C[S@@](=O)[C@@H]1COC(=O)[C@@H]1[Si](C)(C)C

Energy above the relaxed shape: 495 meV

29
positions, forces
C -2.966 1.795 -1.390 3113 2171 -1359
S -1.438 1.607 -0.391 -874 966 -890
O -1.908 1.034 0.866 -192 -546 1385
C -0.723 0.309 -1.350 840 -1004 -93
C -1.516 -0.993 -1.327 799 -687 194
O -0.535 -2.046 -1.537 -1214 418 -159
C 0.719 -1.591 -1.356 -2595 2215 582
O 1.618 -2.295 -1.519 3608 -2449 -581
C 0.713 -0.161 -0.887 -1731 224 62
Si 1.229 -0.149 0.972 208 443 -418
C 0.175 -1.308 1.916 -127 -1184 1196
C 2.996 -0.718 0.908 -203 -363 -288
C 1.184 1.576 1.668 225 950 -1987
H -2.643 2.113 -2.417 -435 -308 825
H -3.501 0.930 -1.408 -1421 -2496 29
H -3.504 2.584 -0.941 -612 800 528
H -0.701 0.702 -2.357 279 132 -349
H -1.948 -1.160 -0.356 -294 57 466
H -2.273 -1.115 -2.084 -95 188 -293
H 1.455 0.399 -1.407 695 326 -373
H -0.867 -1.006 1.982 -28 308 19
H 0.154 -2.321 1.478 224 309 59
H 0.553 -1.438 2.971 -301 188 -991
H 3.039 -1.730 0.471 194 507 92
H 3.605 -0.018 0.334 -3 -164 -154
H 3.413 -0.746 1.902 143 -94 432
H 0.189 1.942 1.860 -346 37 107
H 1.731 1.588 2.568 698 2 1262
H 1.693 2.329 0.982 -556 -947 697

## O=C1CC(=O)N([N+](=O)[O-])C(=O)N1

Energy above the relaxed shape: 1974 meV

15
positions, forces
O 1.829 -0.358 2.450 141 -43 -117
C 1.120 -0.176 1.493 445 33 1059
C -0.368 0.034 1.613 2970 106 2236
C -0.941 0.028 0.354 -14091 -749 -1311
O -2.377 -0.057 0.307 7195 403 417
N -0.421 0.136 -0.818 3517 140 -1327
N -1.173 0.135 -2.070 -1166 -105 -323
O -1.371 -0.951 -2.547 285 219 278
O -1.507 1.222 -2.460 292 -143 225
C 0.963 0.015 -0.976 668 124 -741
O 1.488 0.031 -2.053 21 -22 20
N 1.647 -0.119 0.214 -62 -1 -129
H -0.523 1.009 2.078 -10 48 0
H -0.774 -0.708 2.297 -185 -11 -293
H 2.647 -0.228 0.124 -20 -1 5

## C#C[C@@H]1C[C@H]1c1ccc(OC)cc1

Energy above the relaxed shape: 1237 meV

25
positions, forces
C 5.000 0.023 1.019 -1163 542 -715
C 3.998 0.390 0.459 249 -512 78
C 2.739 0.713 -0.113 -202 1558 2051
C 2.211 2.135 0.053 -1546 -1103 -1331
C 1.589 0.969 0.837 -2543 955 -5757
C 0.167 0.492 0.423 2025 623 -331
C -0.862 1.349 0.076 -196 564 760
C -2.145 0.858 -0.278 2783 5248 801
C -2.332 -0.418 -0.350 -555 -5939 -784
O -3.592 -0.839 -0.679 -191 740 -561
C -3.831 -2.204 -0.858 -1597 275 4524
C -1.263 -1.349 -0.162 -740 -634 348
C -0.014 -0.868 0.229 -1089 -958 109
H 5.916 -0.180 1.426 1486 -424 741
H 2.435 0.249 -0.972 -333 -1167 -2104
H 2.810 2.791 0.613 640 792 391
H 1.658 2.546 -0.850 728 -527 1518
H 1.786 0.941 1.793 1094 -159 4833
H -0.702 2.434 0.211 -194 -696 -280
H -2.858 1.616 -0.457 -1036 162 -259
H -3.251 -2.665 -1.546 1975 -1204 -2290
H -3.650 -2.684 0.177 -352 161 -1584
H -4.882 -2.333 -1.101 39 192 -35
H -1.498 -2.452 -0.214 598 1490 -36
H 0.774 -1.571 0.456 119 20 -84